**Calculated reaction energies (isolated molecules, 298.15 K, machine-learned potential, ±0.03 eV)**

reaction: reaction enthalpy (eV), Gibbs energy of reaction (eV)
- C#CCC=N + [H][H] (hydrogen) ⇌ C=CCC=N: -1.740, -1.373
- CC(C)(C)C1C=COC1 + O (water) ⇌ CC(C)(C)C1COC(O)C1: -0.633, -0.146
- C#Cc1ccc(C)nn1 + ClCl (chlorine) ⇌ C#Cc1ccc(CCl)nn1 + Cl (hydrogen chloride): -1.122, -1.079
- CC#CC(O)C=CC + C=CC=C (1,3-butadiene) ⇌ CC#CC(O)C1CC=CCC1C: -1.718, -1.058
- CCCC(=O)OCC + ClCl (chlorine) ⇌ CCOC(=O)CC(C)Cl + Cl (hydrogen chloride): -1.348, -1.321
- O=[N+]([O-])CCF + C (methane) ⇌ CC[N+](=O)[O-] + CF (fluoromethane): 0.139, 0.081
- c1ncc2c(n1)CCC2 + O[N+](=O)[O-] (nitric acid) ⇌ O=[N+]([O-])c1ncc2c(n1)CCC2 + O (water): -1.095, -1.041
- CP(C)CC(O)C#N + ClCl (chlorine) ⇌ CP(CCl)CC(O)C#N + Cl (hydrogen chloride): -1.139, -1.120
- CCCSCF + C (methane) ⇌ CC (ethane) + CCSCF: 0.124, 0.076
- COCC#CCC#N + ClCl (chlorine) ⇌ COCC#CC(Cl)C#N + Cl (hydrogen chloride): -0.883, -0.858
- CC(C)c1conn1 + C (methane) ⇌ CC (ethane) + CCc1conn1: 0.179, 0.130
- C#CCC=S + ClCl (chlorine) ⇌ C#CC(Cl)C=S + Cl (hydrogen chloride): -1.076, -1.056